# Enthalpies of isomers (calculated, isolated molecules, 298.15 K)

## C4H5NO5 (±0.8 kJ/mol)

isomer	enthalpy above the lowest of these (kJ/mol)
O=C1OC[C@H](O)[C@H]1[N+](=O)[O-]	0.0
O=C1OC[C@H](O)[C@@H]1[N+](=O)[O-]	0.9

## C12H11BrF3OPS (±1.2 kJ/mol)

isomer	enthalpy above the lowest of these (kJ/mol)
CSc1cccc([P@](C)[C@@H](C#CO)C(F)(F)F)c1Br	0.0
CSc1cccc([P@](C)[C@H](C#CO)C(F)(F)F)c1Br	4.7

## C15H18N2O4S2 (±1.4 kJ/mol)

isomer	enthalpy above the lowest of these (kJ/mol)
C[C@H]1C[C@H](S(=O)(=O)Nc2cccc3ccccc23)O[C@@H](NO)S1	0.0
C[C@H]1C[C@@H](S(=O)(=O)Nc2cccc3ccccc23)O[C@@H](NO)S1	0.1
C[C@H]1C[C@@H](S(=O)(=O)Nc2cccc3ccccc23)O[C@H](NO)S1	3.6
C[C@H]1C[C@H](S(=O)(=O)Nc2cccc3ccccc23)O[C@H](NO)S1	8.8

## C8H9NO2 (±0.9 kJ/mol)

isomer	enthalpy above the lowest of these (kJ/mol)
CC#CC[C@](O)(C#N)[C@@H]1CO1	0.0
CC#CC[C@](O)(C#N)[C@H]1CO1	2.0

## C17H12N2S (±1.3 kJ/mol)

isomer	enthalpy above the lowest of these (kJ/mol)
C(=C\c1ccc2cc3sccc3nc2c1)/c1cc[nH]c1	0.0
C(=C/c1ccc2cc3sccc3nc2c1)/c1cc[nH]c1	12.1

## C8H10F2O3 (±2 kJ/mol)

isomer	enthalpy above the lowest of these (kJ/mol)
CC(=O)C[C@H]1COC(=O)[C@@H]1C(F)F	0.0
C=C(CO/C=C/C(F)F)OC(C)=O	162.3

## C15H29NO6 (±1.3 kJ/mol)

isomer	enthalpy above the lowest of these (kJ/mol)
CCO[C@H]1COC[C@@H](OC)[C@]1(C[C@H](O)CC)C(=O)OCCN	0.0
CCO[C@H]1COC[C@H](OC)[C@]1(C[C@@H](O)CC)C(=O)OCCN	9.0
CCO[C@H]1COC[C@H](OC)[C@]1(C[C@H](O)CC)C(=O)OCCN	13.2
CCO[C@H]1COC[C@H](OC)[C@@]1(C[C@@H](O)CC)C(=O)OCCN	18.3

## C15H22O3S2 (±1.3 kJ/mol)

isomer	enthalpy above the lowest of these (kJ/mol)
C[C@](COCc1ccccc1)(CS(C)(=O)=O)[C@@H]1CCS1	0.0
C[C@](COCc1ccccc1)(CS(C)(=O)=O)[C@H]1CCS1	1.6